# Geometry (calculated, gas phase, Å, at the energy minimum)

34
C10H15N3O3S3
H -1.434 -0.489 3.023
N 0.986 -0.004 -3.450
H -1.740 -0.690 0.482
H 0.266 -0.200 2.719
H -2.480 -2.152 -2.272
C 0.385 -0.627 0.061
C 3.093 -0.646 -3.648
O -0.011 -3.262 -0.930
S -0.482 1.976 0.426
C -1.538 -2.570 -2.632
H 1.544 0.919 1.081
H -2.120 1.560 2.084
O 1.088 2.236 3.252
H 4.073 -0.731 -4.089
C -0.802 -0.922 0.996
C -0.006 -0.916 -1.390
H 1.204 -1.299 0.333
H -1.662 -3.628 -2.838
C -0.489 -2.361 -1.580
N -0.822 3.859 2.982
H -0.818 -1.984 1.229
C 0.885 0.813 0.221
H -0.108 4.392 2.507
H 1.434 1.151 -0.657
S -0.335 2.340 3.358
H -0.799 -0.231 -1.699
N 2.132 0.032 -4.199
S 2.684 -1.402 -2.162
C -1.048 1.371 2.035
H -1.273 -2.026 -3.539
H -1.190 4.319 3.802
C 1.116 -0.707 -2.360
C -0.730 -0.110 2.283
O -1.005 1.986 4.570
SMILES: CC(=O)[C@H](c1nncs1)[C@@H]1CC[C@@H](S(N)(=O)=O)SC1

33
C11H15N5O2
N -2.026 0.890 3.292
H 1.344 1.536 -4.066
C 0.023 2.004 -1.110
C -0.427 -1.834 -0.456
H -0.501 0.143 4.440
H 0.869 3.358 -2.414
H 3.293 -1.350 4.510
C -0.050 -0.370 -0.199
C -1.782 -2.109 -1.043
H 1.527 -1.563 1.734
H 0.884 2.017 -0.421
H 1.033 -0.366 -0.060
C -0.400 0.549 -1.366
H -1.473 0.527 -1.533
N 1.761 -0.783 3.631
H -2.542 -1.489 -0.567
N 0.375 2.477 -2.442
H 2.173 1.330 -2.512
H -2.017 -3.163 -0.936
H 0.979 -0.723 -2.537
H -0.775 2.600 -0.674
N -2.537 1.055 2.081
O 0.350 -2.717 -0.167
H -1.770 -1.848 -2.103
C 0.355 0.163 -2.664
C -0.698 0.043 1.102
C -0.857 0.270 3.427
H -0.352 -0.036 -3.467
C 1.190 1.401 -2.997
O 2.924 -1.535 3.643
N -1.891 0.648 1.006
C 1.143 -0.920 2.520
C -0.124 -0.206 2.347
SMILES: CC(=O)[C@H](c1nnncc1/C=N/O)[C@@H]1CCNC1

33
C11H15N5O2
N 1.328 -1.087 -3.595
C -2.971 1.067 0.734
C 0.037 -0.833 0.397
H 2.268 1.153 0.205
H -1.899 0.161 -0.893
H -3.017 2.076 1.168
C 1.883 1.325 -0.792
C 1.372 0.176 -1.563
H 2.338 0.682 -3.424
H 0.140 1.238 0.974
C 1.191 -1.256 1.313
N 0.576 -2.005 -3.012
N -2.744 0.039 1.746
C -0.619 0.472 0.846
O 1.377 2.734 -2.438
H -0.714 -1.626 0.415
H 1.459 3.683 -2.557
H -3.895 0.882 0.190
O 1.865 -0.435 1.896
N 0.193 -1.880 -1.758
H -1.264 1.173 2.791
C 0.562 -0.819 -1.019
H 1.387 -3.200 0.439
N 1.924 2.547 -1.167
C -1.725 0.928 -0.138
H 2.390 -2.924 1.900
C 1.434 -2.733 1.423
H -3.396 0.107 2.515
C -1.369 0.270 2.176
H -1.467 1.852 -0.652
C 1.717 -0.024 -2.894
H -0.992 -0.574 2.754
H 0.632 -3.171 2.019
SMILES: CC(=O)[C@H](c1nnncc1/C=N\O)[C@H]1CCNC1